## Geometry (calculated, gas phase, Å, at the energy minimum)

24
C10H11NO2
O -1.0836 -2.3910 2.4251
C -1.2952 3.9087 -0.9579
H 2.3213 -2.7267 0.1781
N -0.4846 1.6989 -0.4128
C -0.1782 -0.4701 0.5265
C 2.2212 -0.8153 -0.8001
C 1.7521 -1.8174 0.0380
H -1.5420 -4.3112 1.6367
H -0.9479 4.5878 -0.1802
H -1.1070 -0.3388 1.0687
C 0.3017 0.5386 -0.3106
C -1.3321 -3.2906 1.3443
C 1.5100 0.3657 -0.9872
H -2.2670 3.5147 -0.6664
C 0.5379 -1.6458 0.6993
C -0.2582 2.8281 -1.1557
H 1.8777 1.1433 -1.6336
H -1.3887 4.4688 -1.8825
H -1.3154 1.7006 0.1523
C 0.0043 -2.7277 1.5644
H 0.7487 -3.3689 2.0234
O 0.6963 2.9766 -1.8921
H -1.9322 -2.8825 0.5402
H 3.1610 -0.9458 -1.3180
SMILES: CC(=O)Nc1cccc([C@@H]2CO2)c1

22
C9H10ClNO
C -1.9972 1.4273 -1.0854
H -0.1426 -2.0484 1.4421
C -1.7516 -0.5505 0.2639
C -0.6141 1.5825 -1.0965
Cl -0.0620 4.2330 -0.8197
C -2.5613 0.3596 -0.3994
H 1.2776 0.7965 -0.4350
N 0.3928 -1.3571 0.9473
H 2.2465 -3.5708 1.1290
H 3.2176 -2.5107 2.1521
H 1.0557 2.5588 -2.0254
C 0.2070 0.6757 -0.4307
C 0.0064 2.7371 -1.8151
H -0.5189 2.9685 -2.7365
C 2.2143 -2.7034 1.7878
C 1.7558 -1.5016 0.9961
H -2.6249 2.1413 -1.6010
H -2.1956 -1.3837 0.7940
C -0.3636 -0.3997 0.2505
H -3.6338 0.2303 -0.3818
H 1.5557 -2.9283 2.6248
O 2.5362 -0.7564 0.4389
SMILES: CC(=O)Nc1cccc(CCl)c1

21
C8H8N2O3
N -1.0908 -0.7168 -0.5875
C 1.0685 2.1897 0.2596
H -3.9382 -1.1291 -2.1878
C 2.0086 1.5887 1.0848
H -3.1480 -2.2236 -1.0312
C 0.8578 -0.5283 0.7700
C -2.1075 -0.3648 -1.4435
O 3.7351 0.2397 2.6781
O 2.7071 -1.6428 2.3790
O -2.2774 0.7626 -1.8584
H 0.8084 -1.5844 0.9908
C -0.0777 0.0936 -0.0569
N 2.8465 -0.4423 2.1920
H -0.6950 1.9418 -0.9492
H -1.0572 -1.6831 -0.3137
C 1.8736 0.2305 1.3202
H -2.5165 -2.0576 -2.6733
H 1.1417 3.2474 0.0528
H 2.8190 2.1380 1.5349
C -2.9866 -1.5229 -1.8484
C 0.0287 1.4639 -0.3122
SMILES: CC(=O)Nc1cccc([N+](=O)[O-])c1

28
C14H11ClO2
C -1.5728 -3.1763 -0.0601
C -0.5400 4.3988 0.1688
H -2.3553 3.5997 0.9783
C 0.7409 4.1347 -0.2965
O -1.9810 -2.4707 0.8182
C 0.3863 1.7713 0.1157
H 2.0789 -3.3135 0.0517
C 0.8710 0.3749 0.0881
C 1.7600 -2.2820 0.0676
H 2.8702 0.8547 0.7116
C -0.8974 2.0669 0.5813
H 1.3651 4.9448 -0.6430
H -1.5297 1.2689 0.9466
O -0.3641 -3.0150 -0.6707
H -1.6618 -5.2391 -0.5739
H -2.4687 -4.1702 -1.7099
H -1.0204 -0.4403 -0.5437
H 2.1850 2.6131 -0.7034
H 3.6542 -1.4829 0.6681
C -1.3654 3.3738 0.6104
C 2.6320 -1.2527 0.4044
C 0.4523 -1.9656 -0.2606
C -2.2864 -4.3523 -0.6526
C 2.1929 0.0645 0.4185
Cl -1.1166 6.0308 0.1987
C 1.1960 2.8228 -0.3197
C -0.0009 -0.6568 -0.2625
H -3.2245 -4.5026 -0.1316
SMILES: CC(=O)Oc1cccc(-c2ccc(Cl)cc2)c1

23
C10H10O3
H -3.5884 -0.1774 2.7679
O -0.5208 0.1028 2.5008
H 0.5845 -0.9782 0.4179
O 3.2325 0.1936 -2.2869
H -2.9794 -1.7999 2.4838
C -1.4562 1.3202 -1.0033
H 2.9481 -0.8766 0.6052
C -2.7152 -0.8180 2.8705
C 1.1233 0.2951 -1.2421
O -1.9333 -0.1855 0.7556
C -0.5989 1.8077 -1.9866
H 1.3679 1.6665 -2.8585
C 0.6851 1.3008 -2.1061
C -1.5821 -0.2512 2.0725
H 4.0496 -1.4875 -0.6531
C 3.0177 -1.2518 -0.4157
H -2.4220 -0.8875 3.9113
C -1.0120 0.3212 -0.1546
C 0.2677 -0.2029 -0.2614
H 2.4130 -2.1568 -0.4764
C 2.5203 -0.2198 -1.3947
H -2.4612 1.7004 -0.8912
H -0.9402 2.5851 -2.6546
SMILES: CC(=O)Oc1cccc(C(C)=O)c1

21
C9H10O2
H -2.8115 1.8795 -1.1868
H -3.5044 -0.7527 0.4118
C -1.8622 1.4520 -0.8926
C 0.5586 0.3781 -0.1445
O 1.8060 -0.0924 0.2626
H -0.7541 2.5130 -2.3906
C -1.8180 0.5488 0.1698
H 3.6093 -2.8080 0.5199
H -0.5186 -0.6866 1.3637
C 0.5220 1.2693 -1.2021
H -2.8749 -0.1084 1.9228
H 4.1552 -1.1774 0.0540
C 2.0457 -1.4275 0.1360
C -0.7045 1.8095 -1.5719
C -0.5874 0.0151 0.5443
H 3.5193 -1.4475 1.6682
O 1.2543 -2.2095 -0.3081
H 1.4367 1.5341 -1.7111
C -3.0743 0.1330 0.8806
C 3.4251 -1.7454 0.6263
H -3.8222 0.9229 0.8477
SMILES: CC(=O)Oc1cccc(C)c1